## Tautomers, calculated (isolated molecules, 298.15 K, ±0.4 to 0.9 kcal/mol)

| tautomer A | tautomer B | ΔH (A to B) (kcal/mol) | ΔG (A to B) (kcal/mol) |
| --- | --- | --- | --- |
| C=C(O)CNC(=S)NC1CC1 | CC(=O)CNC(=S)NC1CC1 | -10.9 | -12.6 |
| CC(=O)CN=C(S)NC1CC1 | CC(=O)CNC(=S)NC1CC1 | -15.3 | -16.1 |
| CC(=O)CNC(S)=NC1CC1 | CC(=O)CNC(=S)NC1CC1 | -13.1 | -12.9 |
| C=C(O)CNC(S)=NC1CC1 | CC(=O)CNC(=S)NC1CC1 | -22.0 | -23.3 |
| CC(CC=CO)P(C)(C)=O | CC(CCC=O)P(C)(C)=O | -4.7 | -4.8 |
| C=C(O)OCOC(=O)c1cccc(CO)c1 | CC(=O)OCOC(=O)c1cccc(CO)c1 | -25.3 | -26.5 |
| CCCNC(O)=CCl | CCCNC(=O)CCl | -23.9 | -24.4 |
| CCCN=C(O)CCl | CCCNC(=O)CCl | -16.6 | -16.9 |
| N#CC(=CC=O)NO | N#CC(CC=O)N=O | 10.3 | 9.5 |
| N#CC(C=CO)=NO | N#CC(CC=O)N=O | 16.5 | 15.5 |
| N#CC(C=CO)N=O | N#CC(CC=O)N=O | -8.4 | -8.6 |
| N#CC(CC=O)=NO | N#CC(CC=O)N=O | 15.6 | 15.4 |
| NC1CCC(=CO)C1 | NC1CCC(C=O)C1 | -8.3 | -8.0 |
| C=C1Nc2ccc(Cl)cc2N1 | Cc1nc2ccc(Cl)cc2[nH]1 | -20.8 | -20.7 |
| Cc1nc2cc(Cl)ccc2[nH]1 | Cc1nc2ccc(Cl)cc2[nH]1 | -0.1 | -0.1 |
| NCCSC=[N+]([O-])O | NCCSC[N+](=O)[O-] | -12.0 | -11.4 |
| COC(O)=NC(O)=NCC#N | COC(=O)NC(=O)NCC#N | -25.2 | -25.9 |
| COC(=O)NC(O)=NCC#N | COC(=O)NC(=O)NCC#N | -14.2 | -14.5 |
| COC(O)=NC(=O)NCC#N | COC(=O)NC(=O)NCC#N | -11.5 | -12.1 |
| COC(=O)N=C(O)NCC#N | COC(=O)NC(=O)NCC#N | -11.4 | -12.0 |
| COC1CC2CCCCCC2N1Cc1c(P(C)C)[nH][nH]c1=O | COC1CC2CCCCCC2N1Cc1c(O)n[nH]c1P(C)C | -9.5 | -9.4 |
| COC1CC2CCCCCC2N1CC1C(=O)NN=C1P(C)C | COC1CC2CCCCCC2N1Cc1c(O)n[nH]c1P(C)C | -6.4 | -5.1 |
| COC1CC2CCCCCC2N1CC1C(O)=NN=C1P(C)C | COC1CC2CCCCCC2N1Cc1c(O)n[nH]c1P(C)C | -20.3 | -20.6 |
| COC1CC2CCCCCC2N1Cc1c(P(C)C)n[nH]c1O | COC1CC2CCCCCC2N1Cc1c(O)n[nH]c1P(C)C | -5.5 | -5.3 |
| CP(C)CNC(O)=CC(=N)O | CP(C)CNC(=O)CC(N)=O | -25.0 | -25.4 |
| CP(C)CNC(=O)C=C(N)O | CP(C)CNC(=O)CC(N)=O | -9.0 | -9.5 |
| CP(C)CN=C(O)CC(N)=O | CP(C)CNC(=O)CC(N)=O | -13.9 | -14.2 |
| CP(C)CN=C(O)CC(=N)O | CP(C)CNC(=O)CC(N)=O | -26.4 | -26.8 |
| C=C(O)OC1CCCC(=C(O)O)N1 | CC(=O)OC1CCCC(C(=O)O)N1 | -50.2 | -50.2 |
| CC(=O)OC1CCCC(=C(O)O)N1 | CC(=O)OC1CCCC(C(=O)O)N1 | -24.1 | -23.3 |
| C=C(O)OC1CCCC(C(=O)O)N1 | CC(=O)OC1CCCC(C(=O)O)N1 | -26.1 | -26.6 |